Reaction enthalpies from bond strengths, computed (isolated molecules, 298.15 K, bond dissociation enthalpies in kJ/mol, from a machine-learned potential, ±2 kJ/mol)

CCc1ccc(C(=O)O)[nH]1 + water (O) -> O=C(O)c1ccc(CCO)[nH]1 + hydrogen ([H][H])
Broken: C-H in CCc1ccc(C(=O)O)[nH]1 424.2, O-H in water (O) 496.4
Formed: C-O in O=C(O)c1ccc(CCO)[nH]1 402.6, H-H in hydrogen ([H][H]) 435.4
ΔH = 920.6 - 838.0 = 82.6 kJ/mol

NCCC=CC(=O)CC1CC1 + hydrogen ([H][H]) -> CCC=CC(=O)CC1CC1 + ammonia (N)
Broken: C-N in NCCC=CC(=O)CC1CC1 362.8, H-H in hydrogen ([H][H]) 435.4
Formed: C-H in CCC=CC(=O)CC1CC1 426.9, N-H in ammonia (N) 448.6
ΔH = 798.2 - 875.5 = -77.3 kJ/mol